# Computed conformers (isolated molecules, atoms numbered as in the SMILES, hydrogens last, ±0.4 kJ/mol)

## NC(=O)/C=C/C=C\Cc1ccccc1

conformer: shape, energy above the lowest (kJ/mol)
1: H15-N1-C2-O3 6°; N1-C2-C4-C5 179°; C4-C5-C6-C7 179°; C6-C7-C8-C9 -111°; C7-C8-C9-C10 -116°, 0.00
2: H15-N1-C2-O3 170°; N1-C2-C4-C5 178°; C4-C5-C6-C7 -180°; C6-C7-C8-C9 112°; C7-C8-C9-C10 -69°, 0.00
3: H15-N1-C2-O3 -179°; N1-C2-C4-C5 179°; C4-C5-C6-C7 179°; C6-C7-C8-C9 115°; C7-C8-C9-C10 -83°, 0.36
4: H15-N1-C2-O3 -9°; N1-C2-C4-C5 18°; C4-C5-C6-C7 172°; C6-C7-C8-C9 -40°; C7-C8-C9-C10 130°, 6.36
5: H15-N1-C2-O3 -10°; N1-C2-C4-C5 21°; C4-C5-C6-C7 -178°; C6-C7-C8-C9 119°; C7-C8-C9-C10 -73°, 7.11

## NC(=O)/C=C\C=C/Cc1ccccc1

1: H15-N1-C2-O3 175°; N1-C2-C4-C5 180°; C4-C5-C6-C7 -180°; C6-C7-C8-C9 112°; C7-C8-C9-C10 125°, 0.00
2: H15-N1-C2-O3 174°; N1-C2-C4-C5 180°; C4-C5-C6-C7 179°; C6-C7-C8-C9 -109°; C7-C8-C9-C10 55°, 0.01
3: H15-N1-C2-O3 -171°; N1-C2-C4-C5 -178°; C4-C5-C6-C7 -180°; C6-C7-C8-C9 114°; C7-C8-C9-C10 132°, 0.03
4: H15-N1-C2-O3 -4°; N1-C2-C4-C5 179°; C4-C5-C6-C7 -177°; C6-C7-C8-C9 -117°; C7-C8-C9-C10 -123°, 0.15
5: H15-N1-C2-O3 -161°; N1-C2-C4-C5 37°; C4-C5-C6-C7 -172°; C6-C7-C8-C9 116°; C7-C8-C9-C10 98°, 7.34